Reaction thermochemistry, computed (isolated molecules, 298.15 K, machine-learned potential, ±0.5 kcal/mol):

reaction: type, heat of reaction (kcal/mol), ΔG (kcal/mol)
C#CCC(=O)C=C + water (O) -> C#CCC(O)(O)C=C: hydration of the carbonyl group, -5.8, 6.0
C#CCC(=O)C=C + methanol (CO) -> C#CCC(O)(C=C)OC: addition of methanol to the carbonyl group, -9.7, 3.2